Isomers, computed (isolated molecules, 298.15 K)

C9H16O2 (±0.009 eV)

| isomer | enthalpy above the lowest of these (eV) |
| --- | --- |
| CC[C@@H]1CCC[C@H]1OC(C)=O | 0.000 |
| CC[C@@H]1CCC[C@@H]1OC(C)=O | 0.023 |

C15H20N2O4S3 (±0.015 eV)

| isomer | enthalpy above the lowest of these (eV) |
| --- | --- |
| CCO[C@@H]1[C@@H]2C[C@@H](OC(=O)[C@@H]3CCc4scnc4O3)N[C@@H]2S[C@@H]1S | 0.000 |
| CCO[C@@H]1[C@@H]2C[C@@H](OC(=O)[C@@H]3CCc4scnc4O3)N[C@@H]2S[C@H]1S | 0.043 |
| CCO[C@@H]1[C@@H]2C[C@@H](OC(=O)[C@H]3CCc4scnc4O3)N[C@@H]2S[C@H]1S | 0.196 |
| CCO[C@@H]1[C@@H]2C[C@H](OC(=O)[C@H]3CCc4scnc4O3)N[C@H]2S[C@H]1S | 0.607 |

C5H6F3NO3 (±0.02 eV)

| isomer | enthalpy above the lowest of these (eV) |
| --- | --- |
| N=C(CC(F)(F)F)OCC(=O)O | 0.000 |
| O=CCOC(=O)NCC(F)(F)F | 0.100 |
| O=N[C@@H](CCC(=O)O)C(F)(F)F | 1.923 |
| CC(=O)O[C@@H](CC(F)(F)F)N=O | 2.081 |
| CC(=O)C[C@@H](N=O)OC(F)(F)F | 2.636 |
| O=N[C@@H](C[C@@H]1CO1)OC(F)(F)F | 3.880 |

C12H19F2NOS (±0.012 eV)

| isomer | enthalpy above the lowest of these (eV) |
| --- | --- |
| CC(F)(F)[C@@]12CC[C@H](C(N)=O)C[C@@H]1CCSC2 | 0.000 |
| CC(F)(F)[C@@]12CC[C@H](C(N)=O)C[C@H]1CCSC2 | 0.038 |
| CC(F)(F)[C@@]12CC[C@@H](C(N)=O)C[C@H]1CCSC2 | 0.062 |
| CC(F)(F)[C@@]12CC[C@@H](C(N)=O)C[C@@H]1CCSC2 | 0.076 |